Conformers, calculated (gas phase, atoms numbered as in the SMILES, hydrogens last, machine-learned potential, ±0.4 kJ/mol)

**C=CCC(=C)CO/C=C\S(C)(=O)=O**

| conformer | shape | energy above the lowest (kJ/mol) |
| --- | --- | --- |
| 1 | C1-C2-C3-C4 -114°; C2-C3-C4-C5 -122°; C3-C4-C6-O7 52°; C4-C6-O7-C8 -152°; C6-O7-C8-C9 168° | 0.0 |
| 2 | C1-C2-C3-C4 18°; C2-C3-C4-C5 -109°; C3-C4-C6-O7 56°; C4-C6-O7-C8 69°; C6-O7-C8-C9 -157° | 1.8 |
| 3 | C1-C2-C3-C4 -21°; C2-C3-C4-C5 115°; C3-C4-C6-O7 -46°; C4-C6-O7-C8 104°; C6-O7-C8-C9 -159° | 5.5 |
| 4 | C1-C2-C3-C4 115°; C2-C3-C4-C5 -13°; C3-C4-C6-O7 -61°; C4-C6-O7-C8 167°; C6-O7-C8-C9 -164° | 8.6 |
| 5 | C1-C2-C3-C4 -119°; C2-C3-C4-C5 6°; C3-C4-C6-O7 -58°; C4-C6-O7-C8 170°; C6-O7-C8-C9 -169° | 8.8 |

**CC(C)(C)CSSCc1ccncc1**

| conformer | shape | energy above the lowest (kJ/mol) |
| --- | --- | --- |
| 1 | C1-C2-C5-S6 -180°; C2-C5-S6-S7 -180°; C5-S6-S7-C8 -92°; S6-S7-C8-C9 60°; S7-C8-C9-C10 -101° | 0.0 |
| 2 | C1-C2-C5-S6 -61°; C2-C5-S6-S7 -94°; C5-S6-S7-C8 -91°; S6-S7-C8-C9 63°; S7-C8-C9-C10 76° | 0.2 |
| 3 | C1-C2-C5-S6 -60°; C2-C5-S6-S7 93°; C5-S6-S7-C8 88°; S6-S7-C8-C9 64°; S7-C8-C9-C10 -101° | 8.0 |
| 4 | C1-C2-C5-S6 58°; C2-C5-S6-S7 169°; C5-S6-S7-C8 -82°; S6-S7-C8-C9 -59°; S7-C8-C9-C10 -77° | 8.1 |

**OCc1cc(Cl)cc(-c2ccccc2)n1**

| conformer | shape | energy above the lowest (kJ/mol) |
| --- | --- | --- |
| 1 | H16-O1-C2-C3 -4°; O1-C2-C3-C4 -179°; C7-C8-C9-C10 151°; hydrogen bond O1-H···N15 1.98 Å | 0.0 |
| 2 | H16-O1-C2-C3 177°; O1-C2-C3-C4 -1°; C7-C8-C9-C10 -26° | 6.9 |

**C/N=C(/CC(C)=O)OC**

| conformer | shape | energy above the lowest (kJ/mol) |
| --- | --- | --- |
| 1 | N2-C3-C4-C5 -96°; C3-C4-C5-C6 78°; N2-C3-O8-C9 -172° | 0.0 |
| 2 | N2-C3-C4-C5 103°; C3-C4-C5-C6 -52°; N2-C3-O8-C9 169° | 1.2 |
| 3 | N2-C3-C4-C5 -98°; C3-C4-C5-C6 159°; N2-C3-O8-C9 179° | 4.4 |

**C/N=C(\CC(C)=O)OC**

| conformer | shape | energy above the lowest (kJ/mol) |
| --- | --- | --- |
| 1 | N2-C3-C4-C5 -81°; C3-C4-C5-C6 -52°; N2-C3-O8-C9 1° | 0.0 |
| 2 | N2-C3-C4-C5 -87°; C3-C4-C5-C6 -77°; N2-C3-O8-C9 2° | 0.1 |
| 3 | N2-C3-C4-C5 -86°; C3-C4-C5-C6 -167°; N2-C3-O8-C9 3° | 2.2 |
| 4 | N2-C3-C4-C5 -113°; C3-C4-C5-C6 40°; N2-C3-O8-C9 0° | 3.1 |
| 5 | N2-C3-C4-C5 -157°; C3-C4-C5-C6 66°; N2-C3-O8-C9 -1° | 5.1 |

**N#CCC(=O)/C=C(/O)F**

| conformer | shape | energy above the lowest (kJ/mol) |
| --- | --- | --- |
| 1 | C2-C3-C4-O5 -116°; C3-C4-C6-C7 7°; C6-C7-O8-H13 178° | 0.0 |
| 2 | C2-C3-C4-O5 -155°; C3-C4-C6-C7 178°; C6-C7-O8-H13 -179° | 0.6 |
| 3 | C2-C3-C4-O5 -117°; C3-C4-C6-C7 10°; C6-C7-O8-H13 3° | 1.4 |
| 4 | C2-C3-C4-O5 0°; C3-C4-C6-C7 0°; C6-C7-O8-H13 1° | 3.4 |
| 5 | C2-C3-C4-O5 1°; C3-C4-C6-C7 0°; C6-C7-O8-H13 -180° | 3.6 |